**Calculated effects of one substituent (gas phase, 298.15 K, ±2 kJ/mol)**

Bond dissociation enthalpy:

substituent: molecule | product | bond dissociation enthalpy (kJ/mol)
- bromo: CC(C)CBr | [CH3] + C[CH]CBr | 357.3
- tert-butyl: CC(C)CC(C)(C)C | [CH3] + C[CH]CC(C)(C)C | 358.2
- methylsulfonyl: CC(C)CS(C)(=O)=O | [CH3] + C[CH]CS(C)(=O)=O | 360.4
- methylthio: CSCC(C)C | C[CH]CSC + [CH3] | 364.3
- mercapto: CC(C)CS | [CH3] + C[CH]CS | 365.3
- chloro: CC(C)CCl | [CH3] + C[CH]CCl | 366.0
- aminomethyl: CC(C)CCN | [CH3] + C[CH]CCN | 366.5
- hydroxymethyl: CC(C)CCO | [CH3] + C[CH]CCO | 366.7
- isopropyl: CC(C)CC(C)C | [CH3] + C[CH]CC(C)C | 366.8
- ethyl: CCCC(C)C | C[CH]CCC + [CH3] | 367.7
- methyl: CCC(C)C | C[CH]CC + [CH3] | 367.7
- trifluoromethyl: CC(C)CC(F)(F)F | [CH3] + C[CH]CC(F)(F)F | 368.1
- dimethylamino: CC(C)CN(C)C | [CH3] + C[CH]CN(C)C | 368.7
- cyclopropyl: CC(C)CC1CC1 | [CH3] + C[CH]CC1CC1 | 369.1
- H: isobutane (CC(C)C) | [CH3] + C[CH]C | 369.2
- benzyl: CC(C)CCc1ccccc1 | [CH3] + C[CH]CCc1ccccc1 | 369.3
- formyl: CC(C)CC=O | [CH3] + C[CH]CC=O | 369.8
- carbamoyl: CC(C)CC(N)=O | [CH3] + C[CH]CC(N)=O | 370.4
- acetyl: CC(=O)CC(C)C | C[CH]CC(C)=O + [CH3] | 370.5
- amino: CC(C)CN | [CH3] + C[CH]CN | 371.3
- carboxy: CC(C)CC(=O)O | [CH3] + C[CH]CC(=O)O | 371.3
- hydroxy: CC(C)CO | [CH3] + C[CH]CO | 371.3
- vinyl: C=CCC(C)C | C=CC[CH]C + [CH3] | 371.7
- methoxycarbonyl: COC(=O)CC(C)C | C[CH]CC(=O)OC + [CH3] | 372.0
- nitro: CC(C)C[N+](=O)[O-] | [CH3] + C[CH]C[N+](=O)[O-] | 372.1
- fluoro: CC(C)CF | [CH3] + C[CH]CF | 372.4
- phenyl: CC(C)Cc1ccccc1 | [CH3] + C[CH]Cc1ccccc1 | 372.6
- acetoxy: CC(=O)OCC(C)C | C[CH]COC(C)=O + [CH3] | 373.2
- acetamido: CC(=O)NCC(C)C | C[CH]CNC(C)=O + [CH3] | 373.2
- methoxy: COCC(C)C | C[CH]COC + [CH3] | 374.5
- ethynyl: C#CCC(C)C | C#CC[CH]C + [CH3] | 375.0
- cyano: CC(C)CC#N | [CH3] + C[CH]CC#N | 377.5

Exchange of bromine for amino with N:

substituent: molecule | product | reaction enthalpy (kJ/mol)
- cyanomethyl: N#CCCC(Br)Oc1ccccc1 | N#CCCC(N)Oc1ccccc1 + Br | -2.4
- acetyl: CC(=O)CC(Br)Oc1ccccc1 | CC(=O)CC(N)Oc1ccccc1 + Br | -2.2
- isopropenyl: C=C(C)CC(Br)Oc1ccccc1 | C=C(C)CC(N)Oc1ccccc1 + Br | -1.1
- methoxy: COCC(Br)Oc1ccccc1 | COCC(N)Oc1ccccc1 + Br | -0.5
- H: CC(Br)Oc1ccccc1 | CC(N)Oc1ccccc1 + Br | -0.3
- methyl: CCC(Br)Oc1ccccc1 | CCC(N)Oc1ccccc1 + Br | 0.8
- methoxymethyl: COCCC(Br)Oc1ccccc1 | COCCC(N)Oc1ccccc1 + Br | 1.5

Hydration of the carbonyl group with O:

substituent: molecule | product | reaction enthalpy (kJ/mol)
- fluoro: CN(C)CC(=O)CF | CN(C)CC(O)(O)CF | -46.6
- methylsulfonyl: CN(C)CC(=O)CS(C)(=O)=O | CN(C)CC(O)(O)CS(C)(=O)=O | -44.6
- amino: CN(C)CC(=O)CN | CN(C)CC(O)(O)CN | -44.6
- aminomethyl: CN(C)CC(=O)CCN | CN(C)CC(O)(O)CCN | -43.8
- mercapto: CN(C)CC(=O)CS | CN(C)CC(O)(O)CS | -43.6
- chloro: CN(C)CC(=O)CCl | CN(C)CC(O)(O)CCl | -43.1
- nitro: CN(C)CC(=O)C[N+](=O)[O-] | CN(C)CC(O)(O)C[N+](=O)[O-] | -42.2
- methoxy: COCC(=O)CN(C)C | COCC(O)(O)CN(C)C | -41.9
- bromo: CN(C)CC(=O)CBr | CN(C)CC(O)(O)CBr | -40.7
- carbamoyl: CN(C)CC(=O)CC(N)=O | CN(C)CC(O)(O)CC(N)=O | -40.5
- vinyl: C=CCC(=O)CN(C)C | C=CCC(O)(O)CN(C)C | -40.2
- cyano: CN(C)CC(=O)CC#N | CN(C)CC(O)(O)CC#N | -40.0
- ethynyl: C#CCC(=O)CN(C)C | C#CCC(O)(O)CN(C)C | -39.9
- methoxycarbonyl: COC(=O)CC(=O)CN(C)C | COC(=O)CC(O)(O)CN(C)C | -39.9
- propynyl: CC#CCC(=O)CN(C)C | CC#CCC(O)(O)CN(C)C | -39.8
- methylthio: CSCC(=O)CN(C)C | CSCC(O)(O)CN(C)C | -39.2
- dimethylamino: CN(C)CC(=O)CN(C)C | CN(C)CC(O)(O)CN(C)C | -37.4
- isopropenyl: C=C(C)CC(=O)CN(C)C | C=C(C)CC(O)(O)CN(C)C | -37.4
- acetoxy: CC(=O)OCC(=O)CN(C)C | CC(=O)OCC(O)(O)CN(C)C | -36.7
- acetamido: CC(=O)NCC(=O)CN(C)C | CC(=O)NCC(O)(O)CN(C)C | -36.3
- trifluoromethyl: CN(C)CC(=O)CC(F)(F)F | CN(C)CC(O)(O)CC(F)(F)F | -35.9
- hydroxy: CN(C)CC(=O)CO | CN(C)CC(O)(O)CO | -35.3
- phenyl: CN(C)CC(=O)Cc1ccccc1 | CN(C)CC(O)(O)Cc1ccccc1 | -35.3
- H: CC(=O)CN(C)C | CN(C)CC(C)(O)O | -34.2
- cyclopropyl: CN(C)CC(=O)CC1CC1 | CN(C)CC(O)(O)CC1CC1 | -34.0
- carboxy: CN(C)CC(=O)CC(=O)O | CN(C)CC(O)(O)CC(=O)O | -33.1
- hydroxymethyl: CN(C)CC(=O)CCO | CN(C)CC(O)(O)CCO | -32.3
- methyl: CCC(=O)CN(C)C | CCC(O)(O)CN(C)C | -31.9
- ethyl: CCCC(=O)CN(C)C | CCCC(O)(O)CN(C)C | -31.6
- benzyl: CN(C)CC(=O)CCc1ccccc1 | CN(C)CC(O)(O)CCc1ccccc1 | -28.0
- isopropyl: CC(C)CC(=O)CN(C)C | CC(C)CC(O)(O)CN(C)C | -25.8
- tert-butyl: CN(C)CC(=O)CC(C)(C)C | CN(C)CC(O)(O)CC(C)(C)C | -21.7
- 2-hydroxyethyl: CN(C)CC(=O)CCCO | CN(C)CC(O)(O)CCCO | -19.9